A relaxed molecule, calculated positions (Å). Atoms in the order of the SMILES, hydrogens last

{"atoms": ["C", "C", "C", "C", "C", "C", "C", "C", "C", "C", "Cl", "H", "H", "H", "H", "H", "H", "H", "H", "H", "H", "H", "H", "H"],
 "positions": [[2.356, -1.397, 2.625], [1.561, -0.528, 1.762], [0.905, 0.203, 1.061], [0.096, 1.08, 0.205], [-1.268, 1.294, 0.819], [-2.383, 0.744, 0.339], [-2.413, -0.174, -0.848], [-1.016, -0.645, -1.233], [-0.041, 0.53, -1.226], [1.282, 0.115, -1.829], [2.424, 1.489, -1.948], [2.973, -0.808, 3.3], [3.014, -2.032, 2.033], [1.714, -2.04, 3.224], [0.606, 2.044, 0.147], [-1.308, 1.923, 1.699], [-3.327, 0.962, 0.824], [-2.878, 0.344, -1.693], [-3.054, -1.031, -0.63], [-1.035, -1.116, -2.218], [-0.666, -1.395, -0.519], [-0.46, 1.336, -1.837], [1.148, -0.26, -2.839], [1.77, -0.641, -1.218]]}

Bonds of each atom but hydrogen, with their lengths:
C1: C2 1.460, H12 1.088, H13 1.089, H14 1.088
C2: C1 1.460, C3 1.207
C3: C2 1.207, C4 1.468
C4: C3 1.468, C5 1.511, C9 1.539, H15 1.092
C5: C4 1.511, C6 1.333, H16 1.082
C6: C5 1.333, C7 1.501, H17 1.083
C7: C6 1.501, C8 1.524, H18 1.095, H19 1.092
C8: C7 1.524, C9 1.527, H20 1.092, H21 1.093
C9: C4 1.539, C8 1.527, C10 1.512, H22 1.095
C10: C9 1.512, Cl11 1.791, H23 1.086, H24 1.088
Cl11: C10 1.791

Double bond: C5=C6
Triple bond: C2#C3

SMILES: CC#C[C@@H]1C=CCC[C@@H]1CCl